Computed enthalpies of homolysis (isolated molecules, 298.15 K, some bonds left out, ±0.6 kcal/mol)

N#CCC(N)(O)Cc1ccc(F)cc1:

| bond | radicals formed | enthalpy of homolysis (kcal/mol) |
| --- | --- | --- |
| C-F | N#CCC(N)(O)Cc1cc[c]cc1 + [F] | 126.6 |
| C-C | [C]#N + [CH2]C(N)(O)Cc1ccc(F)cc1 | 122.7 |
| C-H | N#CCC(N)(O)Cc1c[c]c(F)cc1 + [H] | 115.2 |
| C-H | N#CCC(N)(O)Cc1[c]cc(F)cc1 + [H] | 113.1 |
| O-H | N#CCC(N)([O])Cc1ccc(F)cc1 + [H] | 106.4 |
| C-C | [CH2]C(N)(O)CC#N + Fc1cc[c]cc1 | 106.1 |
| N-H | N#CCC([NH])(O)Cc1ccc(F)cc1 + [H] | 104.0 |
| C-H | N#C[CH]C(N)(O)Cc1ccc(F)cc1 + [H] | 95.8 |
| C-O | N#CC[C](N)Cc1ccc(F)cc1 + [OH] | 95.2 |
| C-H | N#CCC(N)(O)[CH]c1ccc(F)cc1 + [H] | 92.1 |
| C-N | N#CC[C](O)Cc1ccc(F)cc1 + [NH2] | 89.7 |
| C-C | [CH2]C#N + N[C](O)Cc1ccc(F)cc1 | 80.2 |
| C-C | N#CC[C](N)O + [CH2]c1ccc(F)cc1 | 76.0 |

N#CCC(N)(O)c1ccc([N+](=O)[O-])cc1:

| bond | radicals formed | enthalpy of homolysis (kcal/mol) |
| --- | --- | --- |
| C-C | [C]#N + [CH2]C(N)(O)c1ccc([N+](=O)[O-])cc1 | 121.7 |
| C-H | N#CCC(N)(O)c1c[c]c([N+](=O)[O-])cc1 + [H] | 115.6 |
| C-H | N#CCC(N)(O)c1[c]cc([N+](=O)[O-])cc1 + [H] | 113.9 |
| O-H | N#CCC(N)([O])c1ccc([N+](=O)[O-])cc1 + [H] | 107.2 |
| N-H | N#CCC([NH])(O)c1ccc([N+](=O)[O-])cc1 + [H] | 105.0 |
| C-C | N#CC[C](N)O + O=[N+]([O-])c1cc[c]cc1 | 99.3 |
| C-H | N#C[CH]C(N)(O)c1ccc([N+](=O)[O-])cc1 + [H] | 96.2 |
| C-O | N#CC[C](N)c1ccc([N+](=O)[O-])cc1 + [OH] | 83.0 |
| C-N | N#CC[C](O)c1ccc([N+](=O)[O-])cc1 + [NH2] | 78.2 |
| C-C | [CH2]C#N + N[C](O)c1ccc([N+](=O)[O-])cc1 | 64.2 |

N#CCCC(N)(O)O:

| bond | radicals formed | enthalpy of homolysis (kcal/mol) |
| --- | --- | --- |
| C-C | [C]#N + [CH2]CC(N)(O)O | 121.6 |
| O-H | N#CCCC(N)([O])O + [H] | 106.6 |
| N-H | N#CCCC([NH])(O)O + [H] | 105.1 |
| C-H | N#CC[CH]C(N)(O)O + [H] | 101.8 |
| C-O | N#CCC[C](N)O + [OH] | 101.8 |
| C-H | N#C[CH]CC(N)(O)O + [H] | 93.3 |
| C-N | N#CCC[C](O)O + [NH2] | 93.2 |
| C-C | [CH2]CC#N + N[C](O)O | 90.2 |
| C-C | [CH2]C#N + [CH2]C(N)(O)O | 85.5 |

N#CCCC(N)(O)[N+](=O)[O-]:

| bond | radicals formed | enthalpy of homolysis (kcal/mol) |
| --- | --- | --- |
| C-C | [C]#N + [CH2]CC(N)(O)[N+](=O)[O-] | 119.9 |
| O-H | N#CCCC(N)([O])[N+](=O)[O-] + [H] | 109.5 |
| N-H | N#CCCC([NH])(O)[N+](=O)[O-] + [H] | 106.7 |
| C-H | N#CC[CH]C(N)(O)[N+](=O)[O-] + [H] | 102.5 |
| C-H | N#C[CH]CC(N)(O)[N+](=O)[O-] + [H] | 93.9 |
| C-C | [CH2]C#N + [CH2]C(N)(O)[N+](=O)[O-] | 84.7 |
| C-O | N#CCC[C](N)[N+](=O)[O-] + [OH] | 84.4 |
| C-N | N#CCC[C](O)[N+](=O)[O-] + [NH2] | 81.5 |
| C-C | [CH2]CC#N + N[C](O)[N+](=O)[O-] | 71.4 |
| C-N | N#CCC[C](N)O + O=[N+][O-] | 60.7 |

N#Cc1ccc(C(N)(O)CC(N)=O)cc1:

| bond | radicals formed | enthalpy of homolysis (kcal/mol) |
| --- | --- | --- |
| C-C | [C]#N + NC(=O)CC(N)(O)c1cc[c]cc1 | 134.4 |
| N-H | N#Cc1ccc(C(N)(O)CC([NH])=O)cc1 + [H] | 114.5 |
| C-H | N#Cc1[c]cc(C(N)(O)CC(N)=O)cc1 + [H] | 114.3 |
| C-H | N#Cc1c[c]c(C(N)(O)CC(N)=O)cc1 + [H] | 113.6 |
| O-H | N#Cc1ccc(C(N)([O])CC(N)=O)cc1 + [H] | 109.7 |
| N-H | N#Cc1ccc(C([NH])(O)CC(N)=O)cc1 + [H] | 103.5 |
| C-N | N#Cc1ccc(C(N)(O)C[C]=O)cc1 + [NH2] | 102.0 |
| C-C | N#Cc1cc[c]cc1 + N[C](O)CC(N)=O | 99.9 |
| C-H | N#Cc1ccc(C(N)(O)[CH]C(N)=O)cc1 + [H] | 97.6 |
| C-C | [CH2]C(N)(O)c1ccc(C#N)cc1 + N[C]=O | 92.3 |
| C-O | N#Cc1ccc([C](N)CC(N)=O)cc1 + [OH] | 84.8 |
| C-N | N#Cc1ccc([C](O)CC(N)=O)cc1 + [NH2] | 75.8 |
| C-C | N#Cc1ccc([C](N)O)cc1 + [CH2]C(N)=O | 72.7 |

N#Cc1ccc(C(N)(O)CC2CC2)cc1:

| bond | radicals formed | enthalpy of homolysis (kcal/mol) |
| --- | --- | --- |
| C-C | [C]#N + NC(O)(CC1CC1)c1cc[c]cc1 | 134.0 |
| C-H | N#Cc1[c]cc(C(N)(O)CC2CC2)cc1 + [H] | 113.9 |
| C-H | N#Cc1c[c]c(C(N)(O)CC2CC2)cc1 + [H] | 113.5 |
| C-H | N#Cc1ccc(C(N)(O)CC2[CH]C2)cc1 + [H] | 108.7 |
| C-H | N#Cc1ccc(C(N)(O)C[C]2CC2)cc1 + [H] | 105.3 |
| O-H | N#Cc1ccc(C(N)([O])CC2CC2)cc1 + [H] | 105.2 |
| N-H | N#Cc1ccc(C([NH])(O)CC2CC2)cc1 + [H] | 103.1 |
| C-C | [CH2]C(N)(O)c1ccc(C#N)cc1 + [CH]1CC1 | 99.9 |
| C-C | N#Cc1cc[c]cc1 + N[C](O)CC1CC1 | 99.1 |
| C-H | N#Cc1ccc(C(N)(O)[CH]C2CC2)cc1 + [H] | 97.9 |
| C-O | N#Cc1ccc([C](N)CC2CC2)cc1 + [OH] | 82.1 |
| C-N | N#Cc1ccc([C](O)CC2CC2)cc1 + [NH2] | 74.7 |
| C-C | N#Cc1ccc([C](N)O)cc1 + [CH2]C1CC1 | 69.4 |

N#Cc1ccc(CC(N)O)cc1:

| bond | radicals formed | enthalpy of homolysis (kcal/mol) |
| --- | --- | --- |
| C-C | [C]#N + NC(O)Cc1cc[c]cc1 | 133.7 |
| C-H | N#Cc1[c]cc(CC(N)O)cc1 + [H] | 114.4 |
| C-H | N#Cc1c[c]c(CC(N)O)cc1 + [H] | 113.2 |
| O-H | N#Cc1ccc(CC(N)[O])cc1 + [H] | 106.1 |
| C-C | N#Cc1cc[c]cc1 + [CH2]C(N)O | 105.2 |
| N-H | N#Cc1ccc(CC([NH])O)cc1 + [H] | 102.1 |
| C-O | N#Cc1ccc(C[CH]N)cc1 + [OH] | 94.2 |
| C-H | N#Cc1ccc(C[C](N)O)cc1 + [H] | 94.1 |
| C-H | N#Cc1ccc([CH]C(N)O)cc1 + [H] | 90.4 |
| C-N | N#Cc1ccc(C[CH]O)cc1 + [NH2] | 89.3 |
| C-C | [CH2]c1ccc(C#N)cc1 + N[CH]O | 74.9 |

NC(=O)C(N)(O)C[SiH3]:

| bond | radicals formed | enthalpy of homolysis (kcal/mol) |
| --- | --- | --- |
| N-H | [NH]C(=O)C(N)(O)C[SiH3] + [H] | 116.3 |
| O-H | NC(=O)C(N)([O])C[SiH3] + [H] | 108.5 |
| C-N | [NH2] + NC(O)([C]=O)C[SiH3] | 104.5 |
| N-H | [NH]C(O)(C[SiH3])C(N)=O + [H] | 102.7 |
| C-H | NC(=O)C(N)(O)[CH][SiH3] + [H] | 99.1 |
| Si-H | NC(=O)C(N)(O)C[SiH2] + [H] | 92.8 |
| C-O | N[C](C[SiH3])C(N)=O + [OH] | 87.7 |
| C-Si | [CH2]C(N)(O)C(N)=O + [SiH3] | 87.4 |
| C-C | N[C]=O + N[C](O)C[SiH3] | 85.9 |
| C-N | NC(=O)[C](O)C[SiH3] + [NH2] | 78.3 |
| C-C | N[C](O)C(N)=O + [CH2][SiH3] | 73.9 |